Bond strengths, calculated (isolated molecules, 298.15 K, ±2 kJ/mol)

**C=C(O)C1CC1**

bond: radicals formed; bond dissociation enthalpy (kJ/mol)
- O-H: C=C([O])C1CC1 + hydrogen atom, [H]; 338.5
- C-H: C=C(O)[C]1CC1 + hydrogen atom, [H]; 404.7
- C-O: C=[C]C1CC1 + hydroxyl radical, [OH]; 448.9
- C-H: C=C(O)C1[CH]C1 + hydrogen atom, [H]; 456.9
- C-C: C=[C]O + [CH]1CC1; 460.1
- C-H: [CH]=C(O)C1CC1 + hydrogen atom, [H]; 473.3

**NC(=O)c1ccncc1C(N)=O**

- C-C: N[C]=O + NC(=O)c1[c]ccnc1; 407.7
- C-C: NC(=O)c1[c]cncc1 + N[C]=O; 412.3
- C-N: NC(=O)c1ccncc1[C]=O + amino radical, [NH2]; 415.7
- C-N: amino radical, [NH2] + NC(=O)c1cnccc1[C]=O; 426.8
- C-H: NC(=O)c1[c]nccc1C(N)=O + hydrogen atom, [H]; 443.2
- C-H: NC(=O)c1c[c]ncc1C(N)=O + hydrogen atom, [H]; 453.2
- C-H: NC(=O)c1[c]cncc1C(N)=O + hydrogen atom, [H]; 474.5
- N-H: [NH]C(=O)c1cnccc1C(N)=O + hydrogen atom, [H]; 474.7
- N-H: [NH]C(=O)c1ccncc1C(N)=O + hydrogen atom, [H]; 479.8

**COC(=O)c1cc2ccc(Cl)cc2o1**

- C-O: methyl radical, [CH3] + [O]C(=O)c1cc2ccc(Cl)cc2o1; 373.6
- C-Cl: COC(=O)c1cc2cc[c]cc2o1 + chlorine atom, [Cl]; 404.2
- C-H: [CH2]OC(=O)c1cc2ccc(Cl)cc2o1 + hydrogen atom, [H]; 416.0
- C-O: methoxy radical, C[O] + O=[C]c1cc2ccc(Cl)cc2o1; 419.2
- C-C: CO[C]=O + Clc1ccc2c[c]oc2c1; 472.8
- C-H: COC(=O)c1cc2[c]cc(Cl)cc2o1 + hydrogen atom, [H]; 476.9
- C-H: COC(=O)c1cc2c[c]c(Cl)cc2o1 + hydrogen atom, [H]; 481.4
- C-H: COC(=O)c1cc2ccc(Cl)[c]c2o1 + hydrogen atom, [H]; 490.0
- C-H: COC(=O)c1[c]c2ccc(Cl)cc2o1 + hydrogen atom, [H]; 507.2